## Conformers, calculated (isolated molecules, atoms numbered as in the SMILES, hydrogens last, ±0.1 kcal/mol)

### C=CCC/N=C(\CCC(C)=O)OC

| conformer | shape | relative energy (kcal/mol) |
| --- | --- | --- |
| 1 | C1-C2-C3-C4 115°; C2-C3-C4-N5 -179°; C3-C4-N5-C6 -96°; N5-C6-C7-C8 -94°; C6-C7-C8-C9 179° | 0.00 |
| 2 | C1-C2-C3-C4 0°; C2-C3-C4-N5 70°; C3-C4-N5-C6 -171°; N5-C6-C7-C8 -159°; C6-C7-C8-C9 61° | 0.28 |
| 3 | C1-C2-C3-C4 -121°; C2-C3-C4-N5 -64°; C3-C4-N5-C6 167°; N5-C6-C7-C8 167°; C6-C7-C8-C9 180° | 0.30 |
| 4 | C1-C2-C3-C4 122°; C2-C3-C4-N5 60°; C3-C4-N5-C6 98°; N5-C6-C7-C8 95°; C6-C7-C8-C9 180° | 0.33 |
| 5 | C1-C2-C3-C4 0°; C2-C3-C4-N5 -176°; C3-C4-N5-C6 -97°; N5-C6-C7-C8 -94°; C6-C7-C8-C9 -180° | 0.37 |

### O=C(Oc1nnn[nH]1)c1nnns1

| conformer | shape | relative energy (kcal/mol) |
| --- | --- | --- |
| 1 | O1-C2-O3-C4 0°; C2-O3-C4-N5 -179°; O1-C2-C9-N10 0° | 0.00 |
| 2 | O1-C2-O3-C4 7°; C2-O3-C4-N5 75°; O1-C2-C9-N10 175° | 2.40 |
| 3 | O1-C2-O3-C4 -146°; C2-O3-C4-N5 39°; O1-C2-C9-N10 -147° | 3.22 |

14
O=C(Oc1nnn[nH]1)c1nnns1 conformer 1, 0.00 kcal/mol
O 0.831 1.401 -0.031
C 0.288 0.437 -0.477
O -0.331 -0.528 0.259
C -0.358 -0.434 1.609
N -0.930 -1.338 2.350
N -0.752 -0.897 3.627
N -0.107 0.217 3.655
N 0.159 0.536 2.373
C 0.174 0.091 -1.913
N 0.682 0.860 -2.844
N 0.458 0.339 -4.068
N -0.188 -0.772 -4.090
S -0.584 -1.280 -2.553
H 0.657 1.366 2.102

14
O=C(Oc1nnn[nH]1)c1nnns1 conformer 2, 2.40 kcal/mol
O -0.412 1.564 0.590
C -0.296 0.694 -0.217
O 0.103 -0.582 0.059
C 0.229 -0.878 1.375
N -0.730 -1.095 2.225
N -0.095 -1.428 3.384
N 1.186 -1.418 3.239
N 1.415 -1.063 1.961
C -0.547 0.868 -1.665
N -0.332 -0.043 -2.580
N -0.647 0.429 -3.806
N -1.083 1.637 -3.840
S -1.138 2.313 -2.317
H 2.347 -0.997 1.591

14
O=C(Oc1nnn[nH]1)c1nnns1 conformer 3, 3.22 kcal/mol
O 1.905 2.226 -0.028
C 1.181 1.293 0.086
O 1.641 0.017 -0.169
C 0.771 -0.858 -0.701
N -0.131 -0.616 -1.609
N -0.720 -1.825 -1.842
N -0.188 -2.750 -1.124
N 0.769 -2.152 -0.384
C -0.207 1.383 0.609
N -0.766 0.429 1.310
N -1.997 0.801 1.730
N -2.372 1.970 1.366
S -1.196 2.743 0.465
H 1.312 -2.661 0.292

### CSC[C@@](Br)(COCc1cnoc1)C[P@@](C)c1nnc(C(N)=O)o1

| conformer | shape | relative energy (kcal/mol) |
| --- | --- | --- |
| 1 | C1-S2-C3-C4 100°; S2-C3-C4-Br5 -64°; C3-C4-C6-O7 63°; C4-C6-O7-C8 -127°; C6-O7-C8-C9 -66° | 0.00 |
| 2 | C1-S2-C3-C4 -143°; S2-C3-C4-Br5 170°; C3-C4-C6-O7 67°; C4-C6-O7-C8 -173°; C6-O7-C8-C9 -178° | 0.05 |
| 3 | C1-S2-C3-C4 93°; S2-C3-C4-Br5 63°; C3-C4-C6-O7 178°; C4-C6-O7-C8 115°; C6-O7-C8-C9 -172° | 1.11 |
| 4 | C1-S2-C3-C4 -98°; S2-C3-C4-Br5 -66°; C3-C4-C6-O7 175°; C4-C6-O7-C8 165°; C6-O7-C8-C9 65° | 1.20 |
| 5 | C1-S2-C3-C4 -100°; S2-C3-C4-Br5 67°; C3-C4-C6-O7 -170°; C4-C6-O7-C8 156°; C6-O7-C8-C9 78° | 1.20 |

### CC(=O)Nc1cocc1OC(C)=O

| conformer | shape | relative energy (kcal/mol) |
| --- | --- | --- |
| 1 | C1-C2-N4-C5 178°; C2-N4-C5-C6 1°; C8-C9-O10-C11 -1°; C9-O10-C11-C12 -180° | 0.00 |
| 2 | C1-C2-N4-C5 177°; C2-N4-C5-C6 -9°; C8-C9-O10-C11 -137°; C9-O10-C11-C12 175°; hydrogen bond N4-H···O13 2.02 Å | 0.59 |
| 3 | C1-C2-N4-C5 169°; C2-N4-C5-C6 145°; C8-C9-O10-C11 138°; C9-O10-C11-C12 169° | 3.11 |
| 4 | C1-C2-N4-C5 174°; C2-N4-C5-C6 144°; C8-C9-O10-C11 137°; C9-O10-C11-C12 169° | 3.35 |
| 5 | C1-C2-N4-C5 1°; C2-N4-C5-C6 -1°; C8-C9-O10-C11 0°; C9-O10-C11-C12 -180° | 3.48 |

### COC(=O)N[C@@H](C(N)=O)C(=O)O

| conformer | shape | relative energy (kcal/mol) |
| --- | --- | --- |
| 1 | C1-O2-C3-O4 -1°; O2-C3-N5-C6 -19°; C3-N5-C6-C7 94°; N5-C6-C7-N8 1°; C6-C7-N8-H18 179°; hydrogen bond O12-H···O9 1.78 Å | 0.00 |
| 2 | C1-O2-C3-O4 -1°; O2-C3-N5-C6 172°; C3-N5-C6-C7 86°; N5-C6-C7-N8 -73°; C6-C7-N8-H18 172°; hydrogen bond N8-H···O4 2.04 Å | 0.34 |
| 3 | C1-O2-C3-O4 0°; O2-C3-N5-C6 -175°; C3-N5-C6-C7 164°; N5-C6-C7-N8 179°; C6-C7-N8-H18 -12°; hydrogen bond N8-H···O11 2.15 Å | 0.35 |
| 4 | C1-O2-C3-O4 0°; O2-C3-N5-C6 22°; C3-N5-C6-C7 143°; N5-C6-C7-N8 176°; C6-C7-N8-H18 -14°; hydrogen bond N5-H···O9 2.07 Å; hydrogen bond N8-H···O11 2.11 Å | 1.19 |
| 5 | C1-O2-C3-O4 0°; O2-C3-N5-C6 174°; C3-N5-C6-C7 177°; N5-C6-C7-N8 -174°; C6-C7-N8-H18 -174° | 1.53 |

### CC(C)(C)/C(CB(O)O)=N/O

| conformer | shape | relative energy (kcal/mol) |
| --- | --- | --- |
| 1 | C1-C2-C5-C6 65°; C2-C5-C6-B7 102°; C5-C6-B7-O8 -125°; C6-B7-O8-H23 -179°; C6-B7-O9-H24 2°; hydrogen bond O9-H···O11 1.93 Å | 0.00 |
| 2 | C1-C2-C5-C6 66°; C2-C5-C6-B7 102°; C5-C6-B7-O8 -127°; C6-B7-O8-H23 2°; C6-B7-O9-H24 2°; hydrogen bond O9-H···O11 1.94 Å | 3.10 |
| 3 | C1-C2-C5-C6 62°; C2-C5-C6-B7 120°; C5-C6-B7-O8 137°; C6-B7-O8-H23 -9°; C6-B7-O9-H24 -179° | 3.67 |